Enthalpies of isomers (computed, isolated molecules, 298.15 K)

C18H22O2S2 (±1.3 kJ/mol)

isomer                                      enthalpy above the lowest of these (kJ/mol)
CCOc1ccc2cccc([C@@H](O)S[C@H]3CCCSC3)c2c1   0
CCOc1ccc2cccc([C@@H](O)S[C@@H]3CCCSC3)c2c1  6

C11H13N (±0.9 kJ/mol)

isomer                     enthalpy above the lowest of these (kJ/mol)
C#CC/C=C\N[C@@H](C#CC)C=C  2
C#CC/C=C/N[C@@H](C#CC)C=C  0

C7H16OSSi (±1.9 kJ/mol)

isomer                              enthalpy above the lowest of these (kJ/mol)
C=C[C@@H]([S@@](C)=O)[Si](C)(C)C    148
COCCC(=S)[Si](C)(C)C                141
C/C(=C\[S@@](C)=O)[Si](C)(C)C       159
CCC(=O)SC[Si](C)(C)C                0
CSCC(=O)C[Si](C)(C)C                27
C[S@@](=O)[C@H]1CC[C@H]([SiH3])CC1  206
CC(C)(C)CSC(=O)C[SiH3]              107
CS/C=C\[C@@H](O)[Si](C)(C)C         115

C7H10F3N (±0.9 kJ/mol)

isomer                enthalpy above the lowest of these (kJ/mol)
FC(F)(F)C/N=C/CC1CC1  0
FC(F)(F)C/N=C\CC1CC1  15

C18H28N2O2 (±4 kJ/mol)

isomer                                                         enthalpy above the lowest of these (kJ/mol)
CC(=O)[C@@]1(N(C)C)CNCCC[C@@H]1C#C[C@]12CCO[C@H]1CC2           433
CNc1ccccc1CC[C@@H]1CCCC[C@H]1C[C@@H](O)C(N)=O                  0
CC(C)(C)[C@@H]1CO[C@H]2CCNC[C@@H]2[C@@H]1OCc1cccnc1            167
CCOCO[C@@H]1CC[C@H](NC[C@H]2CCNC2)c2ccccc21                    182
CN(c1nc2c(o1)CCC2)[C@@H]1CCC[C@H]2OCCCC[C@@H]2C1               202
CCO[C@@]1(C)[C@@H](Oc2cccnn2)CC[C@H]2CCCC[C@@]21C              193
CN([C@@H]1CC[C@@H]2CCCCCC[C@H]21)[C@@H]1c2c[nH]c(O)c2[C@@H]1O  325
C1CC[C@@H]2NCC[C@H](Cc3nc4c(o3)COCC4)CC[C@H]2C1                153

C17H17N3O2S2 (±4 kJ/mol)

isomer                                       enthalpy above the lowest of these (kJ/mol)
Cc1cc(CSc2ccc(NS(=O)(=O)c3ccccc3)cn2)c[nH]1  0
C#Cc1c(CN)ccc(C=C)c1SCNS(=O)(=O)c1ccccn1     229
COC(=O)c1ccc(Sc2csc3nc(C(C)(C)C)ccc23)nn1    20

C6H13N (±1.4 kJ/mol)

isomer                enthalpy above the lowest of these (kJ/mol)
C=CCC(C)(C)N          0
C=CC(C)(C)CN          11
CC(C)(C)N1CC1         71
CC[C@@H]1N[C@H]1CC    49
C=CCC[C@@H](C)N       14
CC(C)(C)[C@@H]1CN1    46
CC[C@@H]1C[N@@]1CC    68
CC(C)[C@@H]1N[C@H]1C  40

C3H6ClNO4S (±1.9 kJ/mol)

isomer                  enthalpy above the lowest of these (kJ/mol)
O=C(O)CNS(=O)(=O)CCl    26
O=C(O)CS(=O)(=O)NCCl    8
CS(=O)(=O)N(CCl)C(=O)O  0